A relaxed molecule, computed positions (Å). Atoms in no particular order

atom x y z
C1 -1.641 0.024 -0.455
H2 -3.139 -1.441 0.005
H3 -0.606 -0.005 -2.327
H4 0.403 -1.691 1.088
C5 -3.056 0.094 1.503
C6 -1.029 1.205 -0.042
C7 2.090 -0.472 -0.673
H8 -3.848 -0.336 2.100
C9 -2.661 -0.524 0.325
C10 -1.425 1.829 1.138
H11 3.724 1.441 0.116
H12 -2.743 1.754 2.830
H13 -0.947 2.746 1.449
O14 3.212 -0.571 0.064
O15 -0.363 -1.823 -1.395
C16 -2.436 1.273 1.912
O17 1.901 0.428 -1.462
H18 4.997 0.254 0.519
H19 -2.026 -1.067 -2.259
C20 4.166 0.482 -0.139
H21 1.508 -3.173 -0.480
H22 4.489 0.503 -1.176
C23 -1.176 -0.684 -1.695
Si24 0.842 -1.877 -0.306
H25 -0.236 1.628 -0.645

Bonds of each atom but hydrogen, with their lengths:
C1: C6 1.393, C9 1.396, C23 1.502
C5: H8 1.081, C9 1.388, C16 1.393
C6: C1 1.393, C10 1.392, H25 1.082
C7: O14 1.346, O17 1.212, Si24 1.915
C9: C1 1.396, H2 1.082, C5 1.388
C10: C6 1.392, H13 1.080, C16 1.389
O14: C7 1.346, C20 1.435
O15: C23 1.431, Si24 1.625
C16: C5 1.393, C10 1.389, H12 1.081
O17: C7 1.212
C20: H11 1.086, O14 1.435, H18 1.084, H22 1.086
C23: C1 1.502, H3 1.089, O15 1.431, H19 1.090
Si24: H4 1.473, C7 1.915, O15 1.625, H21 1.467

Double bond: C7=O17
Aromatic bonds: C1:C6, C1:C9, C5:C9, C5:C16, C6:C10, C10:C16

SMILES: COC(=O)[SiH2]OCc1ccccc1

Atoms in the order of the SMILES: C20, O14, C7, O17, Si24, O15, C23, C1, C6, C10, C16, C5, C9